# Conformers (computed, gas phase, atoms numbered as in the SMILES, hydrogens last, machine-learned potential, ±0.1 kcal/mol)

## OCCCO/C=C\c1ccc(C(F)(F)F)cc1

| conformer | shape | ΔE (kcal/mol) |
| --- | --- | --- |
| 1 | H18-O1-C2-C3 -55°; O1-C2-C3-C4 73°; C2-C3-C4-O5 -63°; C3-C4-O5-C6 -177°; C4-O5-C6-C7 -173° | 0.00 |
| 2 | H18-O1-C2-C3 -72°; O1-C2-C3-C4 -61°; C2-C3-C4-O5 -66°; C3-C4-O5-C6 175°; C4-O5-C6-C7 -179° | 0.87 |
| 3 | H18-O1-C2-C3 -72°; O1-C2-C3-C4 -60°; C2-C3-C4-O5 -60°; C3-C4-O5-C6 -76°; C4-O5-C6-C7 161° | 0.88 |
| 4 | H18-O1-C2-C3 47°; O1-C2-C3-C4 -80°; C2-C3-C4-O5 53°; C3-C4-O5-C6 168°; C4-O5-C6-C7 166° | 0.90 |
| 5 | H18-O1-C2-C3 -180°; O1-C2-C3-C4 -62°; C2-C3-C4-O5 -177°; C3-C4-O5-C6 -79°; C4-O5-C6-C7 169° | 1.04 |

## C(#Cc1ccncn1)c1ccc2occc2c1

| conformer | shape | ΔE (kcal/mol) |
| --- | --- | --- |
| 1 | differs in other angles | 0.00 |
| 2 | differs in other angles | 0.98 |

## CN(C)NC(=S)NBr

| conformer | shape | ΔE (kcal/mol) |
| --- | --- | --- |
| 1 | C1-N2-N4-C5 -92°; N2-N4-C5-S6 167°; N4-C5-N7-Br8 -161° | 0.00 |
| 2 | C1-N2-N4-C5 145°; N2-N4-C5-S6 153°; N4-C5-N7-Br8 -46° | 1.33 |
| 3 | C1-N2-N4-C5 -90°; N2-N4-C5-S6 -4°; N4-C5-N7-Br8 34° | 1.57 |
| 4 | C1-N2-N4-C5 64°; N2-N4-C5-S6 2°; N4-C5-N7-Br8 -31° | 1.61 |

## O=C(O)[C@@H]1[C@@H]2CNCC[C@@H]2C[C@@H]1F

| conformer | shape | ΔE (kcal/mol) |
| --- | --- | --- |
| 1 | O1-C2-O3-H14 2°; O1-C2-C4-C5 -4°; C4 on C5 equatorial; C11 on C10 axial | 0.00 |
| 2 | O1-C2-O3-H14 2°; O1-C2-C4-C5 -4°; C4 on C5 equatorial; C11 on C10 axial | 0.88 |
| 3 | O1-C2-O3-H14 0°; O1-C2-C4-C5 163°; C4 on C5 equatorial; C11 on C10 axial | 1.44 |
| 4 | O1-C2-O3-H14 -5°; O1-C2-C4-C5 85°; C4 on C5 axial; C11 on C10 equatorial | 2.67 |

## O=C(O)[C@@H]1[C@@H]2CNCC[C@@H]2C[C@H]1F

| conformer | shape | ΔE (kcal/mol) |
| --- | --- | --- |
| 1 | O1-C2-O3-H14 -166°; O1-C2-C4-C5 155°; C4 on C5 axial; C11 on C10 equatorial; hydrogen bond O3-H···N7 1.67 Å | 0.00 |
| 2 | O1-C2-O3-H14 0°; O1-C2-C4-C5 105°; C4 on C5 equatorial; C11 on C10 axial | 0.47 |
| 3 | O1-C2-O3-H14 0°; O1-C2-C4-C5 104°; C4 on C5 equatorial; C11 on C10 axial | 1.27 |
| 4 | O1-C2-O3-H14 -1°; O1-C2-C4-C5 -36°; C4 on C5 equatorial; C11 on C10 axial | 2.05 |
| 5 | O1-C2-O3-H14 0°; O1-C2-C4-C5 -74°; C4 on C5 equatorial; C11 on C10 axial | 2.11 |

## O=C(O)[C@@H]1[C@@H]2CNCC[C@H]2C[C@@H]1F

| conformer | shape | ΔE (kcal/mol) |
| --- | --- | --- |
| 1 | O1-C2-O3-H14 3°; O1-C2-C4-C5 28°; C4 on C5 equatorial; C11 on C10 equatorial | 0.00 |
| 2 | O1-C2-O3-H14 -3°; O1-C2-C4-C5 -138°; C4 on C5 equatorial; C11 on C10 equatorial | 1.18 |
| 3 | O1-C2-O3-H14 -171°; O1-C2-C4-C5 -84°; C4 on C5 equatorial; C11 on C10 equatorial | 3.13 |
| 4 | O1-C2-O3-H14 -168°; O1-C2-C4-C5 -64°; C4 on C5 equatorial; C11 on C10 equatorial | 3.86 |
| 5 | O1-C2-O3-H14 -169°; O1-C2-C4-C5 -62°; C4 on C5 equatorial; C11 on C10 equatorial | 4.78 |